**Computed conformers (isolated molecules, atoms numbered as in the SMILES, hydrogens last, ±0.004 eV)**

**Cc1nnnn1[C@@](O)(/N=N/c1cnc[nH]1)S(=O)(=O)CP(C)C**

conformer,shape,energy above the lowest (eV)
1,N5-N6-C7-O8 -156°; N6-C7-O8-H26 146°; N6-C7-N9-N10 -139°; N9-N10-C11-C12 179°; N6-C7-S16-O17 50°; hydrogen bond O8-H···N10 1.94 Å,0.000
2,N5-N6-C7-O8 97°; N6-C7-O8-H26 150°; N6-C7-N9-N10 -141°; N9-N10-C11-C12 -176°; N6-C7-S16-O17 -51°; hydrogen bond O8-H···N10 1.98 Å,0.075
3,N5-N6-C7-O8 -171°; N6-C7-O8-H26 144°; N6-C7-N9-N10 -138°; N9-N10-C11-C12 -178°; N6-C7-S16-O17 -52°; hydrogen bond O8-H···N10 1.92 Å,0.140
4,N5-N6-C7-O8 166°; N6-C7-O8-H26 -160°; N6-C7-N9-N10 -7°; N9-N10-C11-C12 2°; N6-C7-S16-O17 35°; hydrogen bond O8-H···O18 2.08 Å,0.175

**C=CCCC(O)(O)Br**

conformer,shape,energy above the lowest (eV)
1,C1-C2-C3-C4 -120°; C2-C3-C4-C5 68°; C3-C4-C5-O6 58°; C4-C5-O6-H16 -177°; C4-C5-O7-H17 53°,0.000
2,C1-C2-C3-C4 116°; C2-C3-C4-C5 176°; C3-C4-C5-O6 176°; C4-C5-O6-H16 159°; C4-C5-O7-H17 -179°,0.024
3,C1-C2-C3-C4 0°; C2-C3-C4-C5 -179°; C3-C4-C5-O6 176°; C4-C5-O6-H16 159°; C4-C5-O7-H17 179°,0.030
4,C1-C2-C3-C4 117°; C2-C3-C4-C5 175°; C3-C4-C5-O6 179°; C4-C5-O6-H16 59°; C4-C5-O7-H17 -179°,0.075
5,C1-C2-C3-C4 -2°; C2-C3-C4-C5 -178°; C3-C4-C5-O6 52°; C4-C5-O6-H16 65°; C4-C5-O7-H17 178°,0.087

**C=C(/C=C/P(C)C)c1ccc(F)cc1**

conformer,shape,energy above the lowest (eV)
1,C1-C2-C3-C4 170°; C3-C4-P5-C6 126°; C1-C2-C8-C9 -53°,0.000
2,C1-C2-C3-C4 -38°; C3-C4-P5-C6 20°; C1-C2-C8-C9 -33°,0.065
3,C1-C2-C3-C4 38°; C3-C4-P5-C6 124°; C1-C2-C8-C9 32°,0.068
4,C1-C2-C3-C4 180°; C3-C4-P5-C6 -50°; C1-C2-C8-C9 -90°,0.160

**C=C(/C=C\P(C)C)c1ccc(F)cc1**

conformer,shape,energy above the lowest (eV)
1,C1-C2-C3-C4 -156°; C3-C4-P5-C6 58°; C1-C2-C8-C9 -136°,0.000
2,C1-C2-C3-C4 46°; C3-C4-P5-C6 151°; C1-C2-C8-C9 -147°,0.004
3,C1-C2-C3-C4 49°; C3-C4-P5-C6 159°; C1-C2-C8-C9 30°,0.008
4,C1-C2-C3-C4 -154°; C3-C4-P5-C6 139°; C1-C2-C8-C9 -128°,0.010